## Conformers, computed (gas phase, atoms numbered as in the SMILES, hydrogens last, ±0.4 kJ/mol)

### COB(O)[C@@]1(Cl)CO[C@@]1(/N=N/c1nn[nH]c1[N+](=O)[O-])C(N)=O

{"conformer": "1", "shape": "C1-O2-B3-O4 10°; O2-B3-O4-H26 -180°; O2-B3-C5-Cl6 -167°; O8-C9-N10-N11 -13°; N10-N11-C12-N13 -38°", "energy_above_the_lowest_kj_per_mol": 0.0}
{"conformer": "2", "shape": "C1-O2-B3-O4 12°; O2-B3-O4-H26 179°; O2-B3-C5-Cl6 -161°; O8-C9-N10-N11 12°; N10-N11-C12-N13 35°", "energy_above_the_lowest_kj_per_mol": 1.2}
{"conformer": "3", "shape": "C1-O2-B3-O4 -169°; O2-B3-O4-H26 5°; O2-B3-C5-Cl6 40°; O8-C9-N10-N11 -160°; N10-N11-C12-N13 24°", "energy_above_the_lowest_kj_per_mol": 7.5}
{"conformer": "4", "shape": "C1-O2-B3-O4 4°; O2-B3-O4-H26 176°; O2-B3-C5-Cl6 -157°; O8-C9-N10-N11 4°; N10-N11-C12-N13 -23°", "energy_above_the_lowest_kj_per_mol": 14.5}
{"conformer": "5", "shape": "C1-O2-B3-O4 14°; O2-B3-O4-H26 -10°; O2-B3-C5-Cl6 -148°; O8-C9-N10-N11 20°; N10-N11-C12-N13 38°", "energy_above_the_lowest_kj_per_mol": 20.6}

### COB(O)[C@@]1(Cl)CO[C@]1(/N=N\c1nn[nH]c1[N+](=O)[O-])C(N)=O

{"conformer": "1", "shape": "C1-O2-B3-O4 6°; O2-B3-O4-H26 -180°; O2-B3-C5-Cl6 -159°; O8-C9-N10-N11 -24°; N10-N11-C12-N13 -60°", "energy_above_the_lowest_kj_per_mol": 0.0}
{"conformer": "2", "shape": "C1-O2-B3-O4 -2°; O2-B3-O4-H26 -169°; O2-B3-C5-Cl6 -91°; O8-C9-N10-N11 -27°; N10-N11-C12-N13 -59°; hydrogen bond O4-H···N10 2.18 Å", "energy_above_the_lowest_kj_per_mol": 6.0}
{"conformer": "3", "shape": "C1-O2-B3-O4 -5°; O2-B3-O4-H26 5°; O2-B3-C5-Cl6 34°; O8-C9-N10-N11 -11°; N10-N11-C12-N13 109°", "energy_above_the_lowest_kj_per_mol": 27.8}

### C=C(C(N)=O)c1cccs1

{"conformer": "1", "shape": "C1-C2-C3-N4 -42°; C2-C3-N4-H13 -175°; C1-C2-C6-C7 -169°", "energy_above_the_lowest_kj_per_mol": 0.0}
{"conformer": "2", "shape": "C1-C2-C3-N4 -170°; C2-C3-N4-H13 4°; C1-C2-C6-C7 54°", "energy_above_the_lowest_kj_per_mol": 0.4}

### CC(=O)Nc1csc(C2CC2)n1

{"conformer": "1", "shape": "C1-C2-N4-C5 -180°; C2-N4-C5-C6 0°; S7-C8-C9-C10 -147°", "energy_above_the_lowest_kj_per_mol": 0.0}
{"conformer": "2", "shape": "C1-C2-N4-C5 177°; C2-N4-C5-C6 1°; S7-C8-C9-C10 -147°", "energy_above_the_lowest_kj_per_mol": 0.2}
{"conformer": "3", "shape": "C1-C2-N4-C5 178°; C2-N4-C5-C6 0°; S7-C8-C9-C10 -26°", "energy_above_the_lowest_kj_per_mol": 4.3}
{"conformer": "4", "shape": "C1-C2-N4-C5 179°; C2-N4-C5-C6 0°; S7-C8-C9-C10 -50°", "energy_above_the_lowest_kj_per_mol": 9.9}
{"conformer": "5", "shape": "C1-C2-N4-C5 -1°; C2-N4-C5-C6 12°; S7-C8-C9-C10 148°", "energy_above_the_lowest_kj_per_mol": 17.4}

### C1C[C@@H]2CN[C@@H]2S1

{"conformer": "1", "shape": "differs in other angles", "energy_above_the_lowest_kj_per_mol": 0.0}
{"conformer": "2", "shape": "differs in other angles", "energy_above_the_lowest_kj_per_mol": 4.1}
{"conformer": "3", "shape": "differs in other angles", "energy_above_the_lowest_kj_per_mol": 14.9}

### COC(=O)N1CC[C@@H](C(C)C)CC1=O

{"conformer": "1", "shape": "C1-O2-C3-O4 5°; O2-C3-N5-C6 -165°; C7-C8-C9-C10 -60°", "energy_above_the_lowest_kj_per_mol": 0.0}
{"conformer": "2", "shape": "C1-O2-C3-O4 6°; O2-C3-N5-C6 -165°; C7-C8-C9-C10 -70°", "energy_above_the_lowest_kj_per_mol": 1.1}
{"conformer": "3", "shape": "C1-O2-C3-O4 6°; O2-C3-N5-C6 -165°; C7-C8-C9-C10 -172°", "energy_above_the_lowest_kj_per_mol": 1.2}
{"conformer": "4", "shape": "C1-O2-C3-O4 0°; O2-C3-N5-C6 179°; C7-C8-C9-C10 67°", "energy_above_the_lowest_kj_per_mol": 4.1}
{"conformer": "5", "shape": "C1-O2-C3-O4 -2°; O2-C3-N5-C6 172°; C7-C8-C9-C10 178°", "energy_above_the_lowest_kj_per_mol": 4.3}